Computed conformers of O=C1N[C@H](C2CC2)[C@@H]1C1CC1 (isolated molecules, atoms numbered as in the SMILES, hydrogens last, machine-learned potential, ±0.4 kJ/mol)

conformer: shape | ΔE (kJ/mol)
1: N3-C4-C5-C6 162°; C4-C8-C9-C10 -77° | 0.0
2: N3-C4-C5-C6 164°; C4-C8-C9-C10 161° | 4.4
3: N3-C4-C5-C6 -28°; C4-C8-C9-C10 -83° | 4.8
4: N3-C4-C5-C6 43°; C4-C8-C9-C10 94° | 5.8
5: N3-C4-C5-C6 -78°; C4-C8-C9-C10 -153° | 19.5